**Isomers, calculated (isolated molecules, 298.15 K)**

C2H6OSSi (±1 kJ/mol)

isomer	ΔH relative to the lowest isomer listed (kJ/mol)
O=CC[SiH2]S	0.0
O=C(S)C[SiH3]	59.1
[SiH3][C@@H]1O[C@H]1S	217.5

C13H14F4O (±3 kJ/mol)

isomer	ΔH relative to the lowest isomer listed (kJ/mol)
Fc1ccc([C@H]2CC[C@H](OC(F)(F)F)CC2)cc1	0.0
CC(C)(C)c1cccc(C(F)(F)C(F)F)c1C=O	106.4

C4H3F3N2O (±1.9 kJ/mol)

isomer	ΔH relative to the lowest isomer listed (kJ/mol)
FC(F)(F)Oc1c[nH]cn1	0.0
Nc1ncoc1C(F)(F)F	18.2
Nc1coc(C(F)(F)F)n1	36.5
Cc1onnc1C(F)(F)F	144.3
Cc1nonc1C(F)(F)F	199.9

C18H23F2N3S (±1.4 kJ/mol)

isomer	ΔH relative to the lowest isomer listed (kJ/mol)
CSc1ccc(N)nc1/C=C\N1CC[C@@]23C[C@@H]2CC[C@@H](C(F)F)[C@@H]13	0.0
CSc1ccc(N)nc1/C=C\N1CC[C@@]23C[C@@H]2CC[C@H](C(F)F)[C@@H]13	10.3
CSc1ccc(N)nc1/C=C/N1CC[C@@]23C[C@H]2CC[C@H](C(F)F)[C@@H]13	120.6

C8H11BO2 (±2 kJ/mol)

isomer	ΔH relative to the lowest isomer listed (kJ/mol)
CCc1ccccc1B(O)O	0.0
C=C/C=C/C=C/C=C/B(O)O	176.0
C#C[C@@H]1C=CCC[C@H]1B(O)O	211.6
COBCOc1ccccc1	302.8
C#CC/C=C(/B(O)O)C1CC1	315.7

C7H10O3 (±0.8 kJ/mol)

isomer	ΔH relative to the lowest isomer listed (kJ/mol)
CC(=O)C[C@@H]1O[C@H]1C(C)=O	0.0
CC(=O)C[C@@H]1O[C@@H]1C(C)=O	0.4

C13H11N3O2 (±1.2 kJ/mol)

isomer	ΔH relative to the lowest isomer listed (kJ/mol)
O=[N+]([O-])c1ccc(C/N=C/c2ccncc2)cc1	0.0
O=[N+]([O-])c1ccc(C/N=C\c2ccncc2)cc1	22.0

C13H13NOS (±1.1 kJ/mol)

isomer	ΔH relative to the lowest isomer listed (kJ/mol)
Nc1ccc(/C=C\OCc2cccs2)cc1	0.0
Nc1ccc(/C=C/OCc2cccs2)cc1	1.9